# Calculated bond strengths (isolated molecules, 298.15 K, from a machine-learned potential, ±0.5 kcal/mol)

## CC(=O)Oc1ccc2cccc(CN)c2c1

bond: radicals formed | bond dissociation enthalpy (kcal/mol)
- C-C: [CH3] + NCc1cccc2ccc(O[C]=O)cc12 | 93.1
- C-O: C[C]=O + NCc1cccc2ccc([O])cc12 | 74.0
- C-O: CC([O])=O + NCc1cccc2cc[c]cc12 | 100.5
- C-C: CC(=O)Oc1ccc2ccc[c]c2c1 + [CH2]N | 95.8
- C-N: [CH2]c1cccc2ccc(OC(C)=O)cc12 + [NH2] | 72.4
- C-H: [CH2]C(=O)Oc1ccc2cccc(CN)c2c1 + [H] | 98.4
- C-H: CC(=O)Oc1[c]cc2cccc(CN)c2c1 + [H] | 114.6
- C-H: CC(=O)Oc1c[c]c2cccc(CN)c2c1 + [H] | 113.3
- C-H: CC(=O)Oc1ccc2[c]ccc(CN)c2c1 + [H] | 113.2
- C-H: CC(=O)Oc1ccc2c[c]cc(CN)c2c1 + [H] | 112.7
- C-H: CC(=O)Oc1ccc2cc[c]c(CN)c2c1 + [H] | 112.6
- C-H: CC(=O)Oc1ccc2cccc([CH]N)c2c1 + [H] | 80.0
- N-H: CC(=O)Oc1ccc2cccc(C[NH])c2c1 + [H] | 100.3
- C-H: CC(=O)Oc1[c]c2c(CN)cccc2cc1 + [H] | 111.2

## C=COCOC(C)=O

- C-O: [CH]=C + CC(=O)OC[O] | 98.2
- C-O: C=C[O] + [CH2]OC(C)=O | 67.3
- C-O: [CH2]OC=C + CC([O])=O | 89.5
- C-O: C=COC[O] + C[C]=O | 96.8
- C-C: C=COCO[C]=O + [CH3] | 94.0
- C-H: [CH]=COCOC(C)=O + [H] | 113.3
- C-H: C=[C]OCOC(C)=O + [H] | 110.0
- C-H: C=CO[CH]OC(C)=O + [H] | 99.1
- C-H: [CH2]C(=O)OCOC=C + [H] | 98.9